Computed enthalpies of homolysis (isolated molecules, 298.15 K, some bonds left out, ±0.6 kcal/mol)

C#Cc1cc(Cc2ccccc2)c([N+](=O)[O-])o1:

bond: radicals formed, enthalpy of homolysis (kcal/mol)
C-H: C#Cc1cc([CH]c2ccccc2)c([N+](=O)[O-])o1 + [H], 82.3
C-C: C#Cc1cc([CH2])c([N+](=O)[O-])o1 + [c]1ccccc1, 91.0
C-C: C#Cc1c[c]c([N+](=O)[O-])o1 + [CH2]c1ccccc1, 101.8
C-H: C#Cc1cc(Cc2c[c]ccc2)c([N+](=O)[O-])o1 + [H], 112.8
C-H: C#Cc1cc(Cc2[c]cccc2)c([N+](=O)[O-])o1 + [H], 112.8
C-H: C#Cc1cc(Cc2cc[c]cc2)c([N+](=O)[O-])o1 + [H], 113.1
C-H: C#Cc1[c]c(Cc2ccccc2)c([N+](=O)[O-])o1 + [H], 121.3
C-H: [C]#Cc1cc(Cc2ccccc2)c([N+](=O)[O-])o1 + [H], 128.6
C-C: [C]#C + O=[N+]([O-])c1o[c]cc1Cc1ccccc1, 146.5

C#Cc1cc(NC(C)=O)c(CC)o1:

C-C: C#Cc1cc(NC(C)=O)c([CH2])o1 + [CH3], 70.8
C-N: C#Cc1cc([NH])c(CC)o1 + C[C]=O, 79.6
C-H: C#Cc1cc(NC(C)=O)c([CH]C)o1 + [H], 82.8
C-C: C#Cc1cc(N[C]=O)c(CC)o1 + [CH3], 88.8
N-H: C#Cc1cc([N]C(C)=O)c(CC)o1 + [H], 90.6
C-H: C#Cc1cc(NC([CH2])=O)c(CC)o1 + [H], 98.4
C-H: C#Cc1cc(NC(C)=O)c(C[CH2])o1 + [H], 101.8
C-C: C#Cc1cc(NC(C)=O)[c]o1 + [CH2]C, 112.5
C-N: C#Cc1c[c]c(CC)o1 + CC([NH])=O, 114.4
C-H: C#Cc1[c]c(NC(C)=O)c(CC)o1 + [H], 120.6
C-H: [C]#Cc1cc(NC(C)=O)c(CC)o1 + [H], 122.5
C-C: [C]#C + CCc1o[c]cc1NC(C)=O, 146.5

C#Cc1cc(OC(C)=O)c(F)o1:

C-O: C#Cc1cc([O])c(F)o1 + C[C]=O, 69.2
C-C: C#Cc1cc(O[C]=O)c(F)o1 + [CH3], 95.2
C-H: C#Cc1cc(OC([CH2])=O)c(F)o1 + [H], 98.2
C-O: C#Cc1c[c]c(F)o1 + CC([O])=O, 102.7
C-H: C#Cc1[c]c(OC(C)=O)c(F)o1 + [H], 121.0
C-H: [C]#Cc1cc(OC(C)=O)c(F)o1 + [H], 123.7
C-F: C#Cc1cc(OC(C)=O)[c]o1 + [F], 127.8
C-C: [C]#C + CC(=O)Oc1c[c]oc1F, 147.4